## Bonds broken and formed, calculated (gas phase, 298.15 K, bond dissociation enthalpies in kJ/mol, ±2 kJ/mol)

C=CC(CN)OC=N + Cl -> NCl + C=CC(C)OC=N
Broken: N-C in C=CC(CN)OC=N 365.0, Cl-H in Cl 431.1
Formed: N-Cl in NCl 256.4, C-H in C=CC(C)OC=N 431.0
ΔH = 796.1 - 687.4 = 108.7 kJ/mol